Bond lengths and angles of C1CNCC[C@H]2COC[C@H]2C1 (computed, isolated molecules, atoms numbered as in the SMILES, hydrogens last)

bond,length (Å)
C1-C2,1.529
C2-N3,1.464
N3-C4,1.458
C4-C5,1.526
C5-C6,1.533
C6-C7,1.523
C7-O8,1.422
O8-C9,1.426
C9-C10,1.534
C10-C11,1.521
C11-C1,1.521
C10-C6,1.542

angle,value (degrees)
C2-C1-C11,114.4
C1-C2-N3,112.6
C2-N3-C4,115.0
N3-C4-C5,115.3
C4-C5-C6,115.4
C5-C6-C7,112.4
C5-C6-C10,114.7
C7-C6-C10,99.3
C6-C7-O8,106.0
C7-O8-C9,108.2
O8-C9-C10,107.6
C9-C10-C11,111.0
C9-C10-C6,101.7
C11-C10-C6,119.0